Geometry (computed, gas phase, Å, at the energy minimum):

40
C14H19F3N2OS
C -0.793 0.612 -2.079
C 2.135 -1.030 3.496
H -1.849 0.749 -3.946
H 0.198 -1.929 3.255
H -1.858 -0.856 -3.241
C 3.127 -1.554 -0.201
H -0.392 -1.416 -1.469
C -3.507 2.012 -2.219
C 0.302 -0.159 2.037
S -0.064 2.930 -0.551
H -4.401 2.233 -1.638
H 0.674 0.867 2.107
H -0.776 -0.097 1.884
H -3.631 2.498 -3.190
H 0.124 0.690 -2.668
C 2.459 -0.901 0.995
H -1.356 -0.484 -0.301
H 2.372 -1.614 4.386
C -0.519 -0.431 -1.006
C -1.097 1.944 -1.460
C -3.322 0.509 -2.409
C -1.948 0.205 -3.004
H 2.446 -2.699 2.175
N -2.353 3.783 -0.879
H -4.102 0.116 -3.060
H 0.169 -0.433 4.172
C -2.312 2.580 -1.524
H 0.552 -1.823 0.694
C 2.793 -1.668 2.279
F 2.517 -2.702 -0.543
H 2.551 -0.031 3.650
H 3.873 -1.706 2.408
H 2.864 0.113 1.052
N -1.240 4.111 -0.319
H -3.428 0.007 -1.444
F 4.406 -1.862 0.064
O 0.671 -0.052 -0.350
C 0.627 -0.925 3.313
F 3.143 -0.779 -1.285
C 0.945 -0.807 0.819
SMILES: FC(F)(F)[C@@H]1CCCC[C@H]1OC[C@H]1CCCc2nnsc21

32
C13H15F3O
H -2.272 -0.590 1.771
C -1.481 0.124 1.525
F -1.379 2.497 1.302
H -1.619 -0.398 -0.550
H -0.968 0.492 3.583
H 1.196 -2.721 1.717
C -0.472 0.161 2.671
H 0.331 -0.709 -4.515
H -0.623 -1.921 3.189
C 1.635 1.524 -1.659
F -2.976 1.472 0.282
C 0.142 -0.201 -2.447
H -0.646 -0.920 -2.285
H 1.618 -1.068 1.302
H -1.032 -2.444 0.660
H 1.977 2.143 -0.842
O 0.139 0.597 -0.136
C 0.702 -0.079 -3.718
H 2.147 0.913 -4.956
C 2.181 1.633 -2.927
H 0.893 -1.177 3.665
C -2.199 1.449 1.375
F -3.006 1.661 2.429
C -0.227 -1.738 0.436
C 0.786 -1.721 1.576
C 0.151 -1.218 2.867
H 2.972 2.349 -3.105
H 0.245 -2.071 -0.488
C -0.850 -0.362 0.223
H 0.305 0.888 2.434
C 1.719 0.829 -3.968
C 0.612 0.606 -1.414
SMILES: FC(F)(F)[C@@H]1CCCC[C@@H]1Oc1ccccc1

32
C13H15F3O
H 3.499 0.708 0.269
H 0.179 -0.655 -2.069
C 1.234 -0.456 -1.955
H -0.874 2.129 0.203
C 2.094 -0.718 -3.022
C -0.370 0.068 0.344
H 5.020 0.245 -1.633
C 3.121 0.313 -0.662
H -0.556 0.805 2.348
C -2.635 0.975 -0.269
F -0.646 -1.526 3.671
C -0.085 -1.241 2.484
C -0.814 -0.102 1.795
H -0.785 1.317 -1.349
H 1.683 -1.117 -3.939
F -0.128 -2.367 1.756
H -2.641 -0.434 2.888
C -1.131 1.206 -0.322
C 3.454 -0.471 -2.920
H 4.111 -0.678 -3.752
F 1.197 -0.973 2.728
C 3.962 0.048 -1.730
H -2.890 0.078 -0.841
C -3.090 0.800 1.173
O 1.024 0.336 0.349
H -0.562 -0.875 -0.178
H -2.916 1.730 1.721
H -4.161 0.599 1.218
C 1.753 0.057 -0.770
H -3.157 1.809 -0.739
H -2.560 -1.278 1.352
C -2.329 -0.332 1.851
SMILES: FC(F)(F)[C@@H]1CCCC[C@H]1Oc1ccccc1

22
C7H11F3S
C 0.943 -0.765 0.382
C 0.666 0.384 1.352
H -0.176 -1.161 -2.052
F 2.981 0.605 1.729
H -2.111 0.254 -2.273
H 1.721 -1.379 0.836
C -1.017 1.283 -0.755
H -1.592 2.181 -0.981
H -1.611 -2.047 -1.593
C 1.872 1.302 1.432
C -0.948 -1.238 -1.281
H 0.074 -2.663 -0.073
S -0.840 1.340 1.046
C -1.760 0.051 -1.258
H 0.531 -0.013 2.359
H -0.042 1.406 -1.225
H 1.375 -0.360 -0.535
H -0.991 -1.625 0.850
C -0.269 -1.633 0.031
H -2.648 -0.084 -0.638
F 2.106 1.930 0.273
F 1.737 2.234 2.375
SMILES: FC(F)(F)[C@@H]1CCCCCS1

39
C13H22F3N
H 0.726 -0.900 1.289
H 1.692 3.569 0.738
N 0.695 1.719 1.158
H 0.255 -3.416 1.160
H -1.023 -1.085 -1.127
H -1.208 0.072 2.219
H 0.586 1.891 2.146
C -2.542 -1.337 1.300
F 1.392 -0.134 -3.824
C -1.572 -2.449 1.687
H -1.260 2.542 1.016
C 1.820 2.481 0.641
H -2.936 -1.508 0.294
C 0.408 -1.420 0.385
H 3.119 2.494 -1.038
H 2.326 0.068 -0.329
H -3.399 -1.388 1.974
H -2.045 0.816 -0.593
C -1.249 0.587 0.128
C 1.990 0.666 -1.174
H 1.317 -1.764 -0.110
C 0.739 -0.733 -2.814
H -2.121 -3.388 1.788
C 0.587 0.196 -1.623
H 2.685 0.470 -1.990
C -0.410 -2.666 0.726
H -2.705 0.781 1.660
H -1.173 -2.217 2.679
C -1.928 0.061 1.394
F -0.445 -1.117 -3.314
H 2.691 2.206 1.238
H 0.055 1.048 -2.057
C 2.105 2.153 -0.824
C -0.334 -0.457 -0.559
H -0.786 -3.096 -0.208
H 1.457 2.733 -1.483
H -0.365 2.460 -0.475
C -0.564 1.916 0.447
F 1.420 -1.852 -2.526
SMILES: FC(F)(F)[C@@H]1CCCNC[C@@H]2CCCCC[C@@H]21

39
C13H22F3N
C 1.707 0.083 -1.552
F -3.568 -1.011 1.569
C -1.432 -0.498 0.753
H 1.958 2.012 -0.659
H 1.140 2.272 -3.555
N 0.641 -2.430 1.116
C -0.541 1.764 -2.328
H 0.877 3.380 -2.229
H -1.363 -1.582 0.792
H 1.227 0.223 0.504
C 0.869 2.322 -2.498
C -0.928 1.406 -0.890
C 1.924 1.593 -1.667
H -1.250 2.495 -2.719
H -0.438 2.084 -0.183
C 0.963 -1.734 2.365
H 1.280 -0.315 -2.477
H 2.905 1.786 -2.102
H -1.014 -0.676 -1.331
H -0.182 0.858 1.905
F -3.418 -0.587 -0.540
C 1.207 -1.831 -0.089
H 2.683 -0.393 -1.444
C -0.892 0.050 2.092
H 1.780 -1.019 2.214
C -0.647 -0.057 -0.505
C 0.857 -0.358 -0.347
H -0.663 0.873 -2.949
H -1.006 -1.785 3.184
H 0.874 -2.426 -0.944
F -3.305 1.010 0.903
H -1.994 1.588 -0.786
H 2.305 -1.882 -0.070
H 1.323 -2.462 3.094
C -2.922 -0.256 0.662
C -0.250 -1.027 2.963
H 0.955 -3.387 1.169
H 0.045 -0.584 3.918
H -1.705 0.501 2.660
SMILES: FC(F)(F)[C@@H]1CCCNC[C@H]2CCCCC[C@@H]21